Enthalpies of isomers, calculated (gas phase, 298.15 K):

**C8H12ClPS (±2 kJ/mol)**

| isomer | relative enthalpy (kJ/mol) |
| --- | --- |
| CP(C)C[C@@H](Cl)c1cccs1 | 14.9 |
| CP(C)[C@@H](Cl)Cc1cccs1 | 14.5 |
| C[C@@H](Cl)c1csc(P(C)C)c1 | 0.0 |

**C5H8ClNO2 (±0.8 kJ/mol)**

| isomer | relative enthalpy (kJ/mol) |
| --- | --- |
| O=C(O)C[C@@H]1N[C@@H]1CCl | 3.9 |
| O=C(O)C[C@@H]1N[C@H]1CCl | 0.0 |

**C6H11N3O (±1.9 kJ/mol)**

| isomer | relative enthalpy (kJ/mol) |
| --- | --- |
| N#C[C@@]1(NO)CCCCN1 | 71.9 |
| CC(C)(C)Oc1cn[nH]n1 | 0.0 |

**C14H24N4O2S (±4 kJ/mol)**

| isomer | relative enthalpy (kJ/mol) |
| --- | --- |
| CO[C@@]12CCCC[C@]1(O)[C@@H]([C@@H](C)n1ncnn1)CSCC2 | 51.4 |
| NC(=O)[C@@]1(CCO)[C@@H](/N=N/[C@@H]2CCNC2)[C@@H]2CCCS[C@@H]21 | 45.3 |
| CN/C=C\C[C@@](C)(CS(N)(=O)=O)c1ccc(N(C)C)cn1 | 0.0 |

**C12H11BrN2O2S (±3 kJ/mol)**

| isomer | relative enthalpy (kJ/mol) |
| --- | --- |
| CCOCC(=O)c1nnc(Br)c2ccc(S)cc12 | 96.9 |
| CS(=O)(=O)c1cc(Br)nc(Cc2ccccc2)n1 | 0.0 |

**C9H9FO2 (±2 kJ/mol)**

| isomer | relative enthalpy (kJ/mol) |
| --- | --- |
| COCC(=O)c1ccc(F)cc1 | 135.6 |
| COc1cccc(C(=O)CF)c1 | 132.7 |
| OC(O)/C=C/c1ccc(F)cc1 | 111.1 |
| CC(=O)[C@@H](O)c1ccc(F)cc1 | 70.2 |
| COc1ccc(CC(=O)F)cc1 | 64.7 |
| COC(=O)c1cc(C)cc(F)c1 | 31.7 |
| O=C(O)[C@@H](CF)c1ccccc1 | 13.6 |
| O=C(O)CCc1ccc(F)cc1 | 0.0 |